# Geometry and vibrations, calculated (isolated molecules, Å, at the energy minimum)

## Nc1cccc(OC(=O)C2CCc3c[nH]cc3CC2)c1, C16H18N2O2

Harmonic vibrations (cm^-1): 11, 22, 38, 40, 79, 132, 150, 173, 203, 226, 243, 268, 276, 286, 327, 343, 350, 398, 441, 444, 457, 469, 501, 531, 577, 595, 604, 637, 649, 674, 687, 695, 727, 751, 754, 770, 789, 803, 834, 863, 875, 880, 909, 923, 928, 965, 978, 999, 1018, 1018, 1057, 1079, 1085, 1088, 1111, 1128, 1134, 1153, 1172, 1174, 1192, 1199, 1220, 1237, 1288, 1294, 1312, 1325, 1332, 1337, 1344, 1349, 1377, 1380, 1396, 1419, 1431, 1482, 1485, 1486, 1492, 1496, 1503, 1534, 1573, 1630, 1647, 1656, 1674, 1809, 3008, 3012, 3026, 3038, 3041, 3072, 3074, 3078, 3092, 3178, 3189, 3199, 3219, 3256, 3259, 3566, 3668, 3699
Zero-point energy: 8.621 eV
Entropy at 298.15 K (vibrations below 60 cm^-1 counted as 60): 557.8 J/(mol K)
Rotational constants (GHz): 1.055, 0.132, 0.125

38
Nc1cccc(OC(=O)C2CCc3c[nH]cc3CC2)c1 C16H18N2O2
N -1.89 -4.22 -3.40
C -2.40 -3.60 -2.26
C -3.56 -4.07 -1.65
C -4.10 -3.42 -0.55
C -3.49 -2.28 -0.03
C -2.34 -1.82 -0.65
O -1.77 -0.64 -0.18
C -0.54 -0.75 0.42
O 0.02 -1.79 0.61
C 0.00 0.62 0.74
C 0.94 0.52 1.95
C 1.35 1.87 2.54
C 2.35 2.61 1.70
C 3.59 3.05 2.09
N 4.18 3.66 1.01
C 3.34 3.60 -0.07
C 2.19 2.96 0.33
C 0.99 2.65 -0.52
C 0.63 1.17 -0.56
C -1.79 -2.45 -1.75
H -0.90 -4.08 -3.53
H -2.14 -5.19 -3.49
H -4.05 -4.96 -2.05
H -5.00 -3.80 -0.09
H -3.89 -1.76 0.82
H -0.85 1.26 0.99
H 0.42 -0.05 2.72
H 1.82 -0.05 1.67
H 0.46 2.48 2.69
H 1.78 1.70 3.53
H 4.09 2.98 3.04
H 5.09 4.06 1.01
H 3.61 4.01 -1.02
H 0.12 3.21 -0.16
H 1.19 2.99 -1.54
H 1.52 0.58 -0.79
H -0.09 1.01 -1.36
H -0.89 -2.06 -2.20

## O=C1CCC([N+](=O)[O-])CC1, C6H9NO3

Harmonic vibrations (cm^-1): 24, 64, 168, 173, 204, 296, 354, 421, 432, 498, 533, 664, 731, 754, 775, 782, 876, 931, 939, 978, 1022, 1038, 1082, 1136, 1142, 1201, 1235, 1274, 1288, 1315, 1325, 1358, 1369, 1388, 1390, 1416, 1472, 1482, 1501, 1518, 1612, 1783, 3030, 3034, 3059, 3060, 3098, 3111, 3121, 3129, 3130
Zero-point energy: 4.198 eV
Entropy at 298.15 K (vibrations below 60 cm^-1 counted as 60): 394.0 J/(mol K)
Rotational constants (GHz): 3.204, 0.786, 0.732

19
O=C1CCC([N+](=O)[O-])CC1 C6H9NO3
O -2.94 -0.09 -0.80
C -1.82 0.24 -0.50
C -1.40 0.48 0.93
C -0.11 -0.25 1.28
C 0.97 0.10 0.26
N 2.24 -0.63 0.62
O 2.21 -1.85 0.61
O 3.21 0.05 0.91
C 0.55 -0.29 -1.15
C -0.73 0.45 -1.53
H -1.25 1.56 1.05
H -2.22 0.19 1.59
H -0.27 -1.33 1.25
H 0.22 0.01 2.28
H 1.24 1.15 0.32
H 1.35 -0.06 -1.85
H 0.39 -1.37 -1.17
H -0.53 1.52 -1.59
H -1.10 0.12 -2.50

## CC(C)/C(=C/C[P@@](c1cn[nH]c1)C(NO)NO)N(C)C, C12H24N5O2P

Harmonic vibrations (cm^-1): 18, 31, 33, 43, 57, 65, 80, 105, 111, 123, 128, 175, 180, 185, 206, 226, 231, 238, 259, 264, 269, 287, 288, 301, 312, 320, 342, 379, 386, 403, 413, 459, 496, 504, 543, 557, 576, 658, 677, 691, 713, 721, 769, 845, 856, 863, 874, 893, 896, 923, 932, 948, 976, 984, 992, 1005, 1049, 1051, 1068, 1081, 1095, 1101, 1125, 1138, 1148, 1161, 1175, 1179, 1185, 1200, 1222, 1229, 1266, 1272, 1286, 1292, 1315, 1333, 1345, 1356, 1360, 1381, 1395, 1402, 1415, 1419, 1448, 1469, 1476, 1486, 1491, 1495, 1497, 1500, 1507, 1511, 1514, 1514, 1522, 1530, 1561, 1698, 2960, 2964, 3025, 3028, 3032, 3035, 3038, 3059, 3071, 3094, 3104, 3109, 3118, 3122, 3124, 3131, 3191, 3249, 3274, 3480, 3490, 3676, 3831, 3841
Zero-point energy: 10.174 eV
Entropy at 298.15 K (vibrations below 60 cm^-1 counted as 60): 673.9 J/(mol K)
Rotational constants (GHz): 0.358, 0.209, 0.154

44
CC(C)/C(=C/C[P@@](c1cn[nH]c1)C(NO)NO)N(C)C C12H24N5O2P
C 1.45 -1.82 -3.02
C -0.04 -1.85 -2.71
C -0.44 -3.24 -2.21
C -0.50 -0.79 -1.74
C 0.36 -0.07 -1.00
C -0.02 1.00 -0.03
P 0.26 0.42 1.71
C 2.06 0.51 1.82
C 2.91 -0.58 2.10
N 4.19 -0.24 2.09
N 4.17 1.08 1.80
C 2.93 1.56 1.63
C -0.23 1.94 2.67
N 0.17 3.17 2.02
O -0.28 4.27 2.85
N -1.69 1.91 2.83
O -1.99 0.97 3.87
N -1.90 -0.57 -1.58
C -2.50 -1.13 -0.38
C -2.73 -0.77 -2.75
H 1.68 -2.55 -3.79
H 1.77 -0.84 -3.37
H 2.04 -2.08 -2.14
H -0.57 -1.67 -3.66
H -1.51 -3.32 -2.03
H 0.07 -3.46 -1.28
H -0.17 -4.00 -2.94
H 1.42 -0.27 -1.09
H -1.08 1.24 -0.14
H 0.57 1.90 -0.22
H 2.64 -1.60 2.31
H 5.04 1.57 1.75
H 2.74 2.60 1.40
H 0.28 1.90 3.64
H -0.41 3.28 1.19
H 0.55 4.71 3.07
H -1.95 2.80 3.25
H -2.38 0.24 3.39
H -1.84 -0.99 0.47
H -3.44 -0.61 -0.18
H -2.72 -2.20 -0.47
H -2.87 -1.82 -3.03
H -3.72 -0.35 -2.54
H -2.32 -0.24 -3.60